## Conformers (computed, gas phase, atoms numbered as in the SMILES, hydrogens last, from a machine-learned potential, ±0.4 kJ/mol)

### CP(C)/C=C/C=N\[N+](=O)[O-]

| conformer | shape | relative energy (kJ/mol) |
| --- | --- | --- |
| 1 | C1-P2-C4-C5 126°; C4-C5-C6-N7 180°; C6-N7-N8-O9 -95° | 0.0 |
| 2 | C1-P2-C4-C5 -129°; C4-C5-C6-N7 -179°; C6-N7-N8-O9 92° | 6.7 |
| 3 | C1-P2-C4-C5 50°; C4-C5-C6-N7 -180°; C6-N7-N8-O9 92° | 16.0 |
| 4 | C1-P2-C4-C5 123°; C4-C5-C6-N7 42°; C6-N7-N8-O9 83° | 19.0 |

### CP(C)/C=C\C=N\[N+](=O)[O-]

| conformer | shape | relative energy (kJ/mol) |
| --- | --- | --- |
| 1 | C1-P2-C4-C5 -130°; C4-C5-C6-N7 178°; C6-N7-N8-O9 142° | 0.0 |
| 2 | C1-P2-C4-C5 80°; C4-C5-C6-N7 -15°; C6-N7-N8-O9 156° | 7.2 |
| 3 | C1-P2-C4-C5 49°; C4-C5-C6-N7 -179°; C6-N7-N8-O9 27° | 21.6 |

### C=CN1CCO[C@@H](C(=O)O)C1

| conformer | shape | relative energy (kJ/mol) |
| --- | --- | --- |
| 1 | C1-C2-N3-C4 9°; O6-C7-C8-O9 174°; C7-C8-O10-H20 2°; hydrogen bond O10-H···O6 1.91 Å | 0.0 |
| 2 | C1-C2-N3-C4 -142°; O6-C7-C8-O9 174°; C7-C8-O10-H20 2°; hydrogen bond O10-H···O6 1.91 Å | 0.6 |
| 3 | C1-C2-N3-C4 9°; O6-C7-C8-O9 153°; C7-C8-O10-H20 -178° | 8.7 |
| 4 | C1-C2-N3-C4 -142°; O6-C7-C8-O9 151°; C7-C8-O10-H20 -178° | 9.1 |
| 5 | C1-C2-N3-C4 9°; O6-C7-C8-O9 3°; C7-C8-O10-H20 -180° | 9.6 |